## Deprotonation enthalpies, computed (gas phase, 298.15 K, machine-learned potential, ±0.6 kcal/mol)

### NCOC(NN)(C(=O)NC1CCCO1)c1ccccc1

{"ion_formed": "NCOC(NN)(C(=O)[N-]C1CCCO1)c1ccccc1", "atom": "N", "deprotonation_enthalpy_kcal_per_mol": 347.1}

### NCOC1(F)CCCCN(C=O)C1C(N)=O

{"ion_formed": "NCOC1(F)CCCCN(C=O)[C-]1C(N)=O", "atom": "C", "deprotonation_enthalpy_kcal_per_mol": 349.6}
{"ion_formed": "[NH-]C(=O)C1N(C=O)CCCCC1(F)OCN", "atom": "N", "deprotonation_enthalpy_kcal_per_mol": 352.6}

### NCOCc1cn[nH]c1CCO

{"ion_formed": "NCOCc1cn[n-]c1CCO", "atom": "N", "deprotonation_enthalpy_kcal_per_mol": 346.3}
{"ion_formed": "[NH-]COCc1cn[nH]c1CCO", "atom": "N", "deprotonation_enthalpy_kcal_per_mol": 368.2}